**Bond dissociation enthalpies, computed (gas phase, 298.15 K, machine-learned potential, ±0.4 kcal/mol)**

**C=C(C)[SiH2]OCBr**

{"bond": "C-Br", "radicals_formed": "[CH2]O[SiH2]C(=C)C + [Br] (bromine atom)", "bond_dissociation_enthalpy_kcal_per_mol": 68.5}
{"bond": "C-H", "radicals_formed": "[CH2]C(=C)[SiH2]OCBr + [H] (hydrogen atom)", "bond_dissociation_enthalpy_kcal_per_mol": 89.7}
{"bond": "C-C", "radicals_formed": "C=[C][SiH2]OCBr + [CH3] (methyl radical)", "bond_dissociation_enthalpy_kcal_per_mol": 92.6}
{"bond": "Si-H", "radicals_formed": "C=C(C)[SiH]OCBr + [H] (hydrogen atom)", "bond_dissociation_enthalpy_kcal_per_mol": 93.6}
{"bond": "C-O", "radicals_formed": "C=C(C)[SiH2][O] + [CH2]Br", "bond_dissociation_enthalpy_kcal_per_mol": 96.0}
{"bond": "C-H", "radicals_formed": "C=C(C)[SiH2]O[CH]Br + [H] (hydrogen atom)", "bond_dissociation_enthalpy_kcal_per_mol": 96.8}
{"bond": "C-Si", "radicals_formed": "C=[C]C + [SiH2]OCBr", "bond_dissociation_enthalpy_kcal_per_mol": 97.1}
{"bond": "C-H", "radicals_formed": "[CH]=C(C)[SiH2]OCBr + [H] (hydrogen atom)", "bond_dissociation_enthalpy_kcal_per_mol": 108.7}
{"bond": "O-Si", "radicals_formed": "C=C(C)[SiH2] + [O]CBr", "bond_dissociation_enthalpy_kcal_per_mol": 112.9}

**CCC=[N+](C)[O-]**

{"bond": "C-C", "radicals_formed": "[CH3] (methyl radical) + [CH2]C=[N+](C)[O-]", "bond_dissociation_enthalpy_kcal_per_mol": 65.2}
{"bond": "C-H", "radicals_formed": "C[CH]C=[N+](C)[O-] + [H] (hydrogen atom)", "bond_dissociation_enthalpy_kcal_per_mol": 75.2}
{"bond": "C-H", "radicals_formed": "[CH2][N+]([O-])=CCC + [H] (hydrogen atom)", "bond_dissociation_enthalpy_kcal_per_mol": 95.2}
{"bond": "C-H", "radicals_formed": "[CH2]CC=[N+](C)[O-] + [H] (hydrogen atom)", "bond_dissociation_enthalpy_kcal_per_mol": 102.0}
{"bond": "C-C", "radicals_formed": "[CH2]C (ethyl radical) + [CH]=[N+](C)[O-]", "bond_dissociation_enthalpy_kcal_per_mol": 106.8}
{"bond": "C-H", "radicals_formed": "CC[C]=[N+](C)[O-] + [H] (hydrogen atom)", "bond_dissociation_enthalpy_kcal_per_mol": 112.3}